Bond dissociation enthalpy by substituent, computed (isolated molecules, 298.15 K, from a machine-learned potential, ±0.5 kcal/mol):

substituent: molecule | product | bond dissociation enthalpy (kcal/mol)
tert-butyl: C=CC1CCN(C(C)(C)C)C1 | C=CC1[CH]CN(C(C)(C)C)C1 + [H] | 97.4
isopropyl: C=CC1CCN(C(C)C)C1 | C=CC1[CH]CN(C(C)C)C1 + [H] | 97.4
ethyl: C=CC1CCN(CC)C1 | C=CC1[CH]CN(CC)C1 + [H] | 97.6
aminomethyl: C=CC1CCN(CN)C1 | C=CC1[CH]CN(CN)C1 + [H] | 97.7
acetoxy: C=CC1CCN(OC(C)=O)C1 | C=CC1[CH]CN(OC(C)=O)C1 + [H] | 97.9
methoxy: C=CC1CCN(OC)C1 | C=CC1[CH]CN(OC)C1 + [H] | 98.0
formyl: C=CC1CCN(C=O)C1 | C=CC1[CH]CN(C=O)C1 + [H] | 99.4
carbamoyl: C=CC1CCN(C(N)=O)C1 | C=CC1[CH]CN(C(N)=O)C1 + [H] | 99.7

formyl: CC(C)(C)COC(=O)OCC=O | CC(C)(C)COC([O])=O + [CH2]C=O | 80.1
methylsulfonyl: CC(C)(C)COC(=O)OCS(C)(=O)=O | CC(C)(C)COC([O])=O + [CH2]S(C)(=O)=O | 87.5
H: COC(=O)OCC(C)(C)C | [CH3] + CC(C)(C)COC([O])=O | 87.6
fluoromethyl: CC(C)(C)COC(=O)OCCF | CC(C)(C)COC([O])=O + [CH2]CF | 89.1
phenoxy: CC(C)(C)COC(=O)OCOc1ccccc1 | CC(C)(C)COC([O])=O + [CH2]Oc1ccccc1 | 90.3
hydroxymethyl: CC(C)(C)COC(=O)OCCO | CC(C)(C)COC([O])=O + [CH2]CO | 90.6

2-oxopropyl: CC(=O)CCCC(Br)c1ccco1 | CC(=O)CCC[CH]c1ccco1 + [Br] | 54.4
methyl: CCCC(Br)c1ccco1 | CCC[CH]c1ccco1 + [Br] | 55.8
methoxymethyl: COCCCC(Br)c1ccco1 | COCCC[CH]c1ccco1 + [Br] | 55.9
H: CCC(Br)c1ccco1 | CC[CH]c1ccco1 + [Br] | 56.0
dimethylphosphino: CP(C)CCC(Br)c1ccco1 | CP(C)CC[CH]c1ccco1 + [Br] | 56.1
4-methoxyphenyl: COc1ccc(CCC(Br)c2ccco2)cc1 | COc1ccc(CC[CH]c2ccco2)cc1 + [Br] | 56.6